# Computed geometry (gas phase, Å, at the energy minimum)

30
C11H16O2S
H 1.2404 1.6687 -1.6245
C -2.0755 0.1032 -0.0030
C -0.4622 -1.2610 -1.8026
C -0.8772 0.6650 -0.4491
C 2.4516 0.1132 0.4157
H 1.8069 1.0109 2.9522
H 0.1545 -1.7982 -2.5133
H -3.9695 -0.8979 1.7395
H 3.5911 0.7948 2.9626
C -1.6444 -1.8348 -1.3689
C 1.2498 0.5951 -1.8046
C -4.4626 -1.1037 0.7877
O -3.6037 -1.7926 -0.0978
H 2.4762 -1.1054 -1.3252
H 3.3812 0.3863 -1.5035
O 1.6045 2.6352 0.6585
H -5.3101 -1.7598 0.9551
H 1.4844 -0.1595 0.8435
C 2.4577 -0.0365 -1.1007
H 3.2316 -0.5027 0.8680
H -4.8090 -0.1652 0.3513
H 1.3682 0.4409 -2.8789
C -2.4589 -1.1515 -0.4638
H -0.5702 1.6333 -0.0750
C -0.0565 -0.0001 -1.3520
H -2.6877 0.6535 0.6949
S 2.8041 1.8048 0.9417
H -1.9630 -2.8051 -1.7223
H 2.8807 2.4113 3.2117
C 2.7677 1.4577 2.7030
SMILES: COc1ccc(CCC[S@](C)=O)cc1

20
C5H12BrOP
H -3.4334 0.0828 0.2991
H -0.2352 -1.8995 -1.0406
H 2.4812 1.8111 -0.2231
C 2.4331 0.7492 -0.4578
C 0.7721 -1.4897 -1.0025
H 1.3333 -2.0138 -0.2295
C -2.3904 -0.2134 0.2774
H 1.2529 -1.6417 -1.9679
H 2.9692 0.5714 -1.3885
H 0.1489 -0.4399 1.5717
P 0.7075 0.2798 -0.6697
O -0.0121 1.0596 -1.7001
H -1.6271 1.7392 0.3628
H 0.5173 1.2771 1.4845
H -2.0920 -0.4134 -0.7469
Br -2.3350 -1.9319 1.2076
C -0.0205 0.4670 0.9884
H 2.9013 0.1791 0.3442
C -1.5061 0.8197 0.9395
H -1.8650 1.0075 1.9515
SMILES: CP(C)(=O)CCCBr

24
C6H14NO2P
P 0.2371 -1.2435 -0.0816
H 0.9790 -2.7174 1.6381
H -0.8955 0.8046 1.9081
H -0.5835 -2.2494 -2.0836
H 0.4472 2.8023 1.3640
H -1.7104 1.8605 0.7707
H -0.6890 -2.1841 1.9485
C 0.4662 2.5513 -0.7303
H 1.2942 2.2333 -2.5437
C 0.2959 -1.8702 1.6043
C 0.4252 1.9653 0.6684
H 0.6784 -1.0923 2.2628
N 1.3174 1.9356 -1.5846
C -0.4259 -2.5968 -1.0639
C -0.8687 1.1768 0.8824
H -2.0132 -0.4913 0.1139
O -0.2338 3.5011 -1.0429
H 1.2968 1.3373 0.8450
C -1.0656 0.0121 -0.0942
H 1.6764 1.0169 -1.3531
H -1.1217 0.3841 -1.1210
H -1.3669 -2.9653 -0.6579
H 0.3038 -3.4047 -1.0812
O 1.5566 -0.7664 -0.5681
SMILES: CP(C)(=O)CCCC(N)=O

22
C5H12NO3P
C 1.8964 2.1124 -0.1850
H -2.9959 -1.1862 -0.5471
H 0.3111 -0.4572 2.1281
H 2.0009 -0.2400 1.6380
O -0.7600 1.8873 0.5126
C 1.0557 0.2728 1.8158
H 0.8599 0.1761 -1.8452
P 0.4896 1.1154 0.3320
C -1.9756 -1.0107 -0.2192
H 1.6349 2.6454 -1.0976
H 0.8097 -1.0901 -0.6344
H 2.1177 2.8402 0.5941
H -1.9543 -0.4014 0.6779
H 1.1874 1.0141 2.6025
C -1.1404 -0.4122 -1.3379
C 0.3220 -0.1686 -0.9606
H 2.7762 1.4947 -0.3634
H -1.6065 0.5378 -1.5951
O -1.5644 -3.2502 -0.6697
N -1.4276 -2.3521 0.1454
H -1.1942 -1.0673 -2.2065
O -0.8426 -2.4601 1.2156
SMILES: CP(C)(=O)CCC[N+](=O)[O-]

26
C8H17P
C 2.7699 0.0266 0.0452
H -1.9733 0.5069 2.1364
H -1.2663 -0.7812 -0.7679
C 3.0994 -0.7439 1.2913
C 3.8620 -1.0010 0.0180
H -3.7678 -0.4902 -1.1792
C -3.7543 0.6013 -1.1883
P -2.4101 1.2777 -0.1346
H 0.2015 0.2591 0.9908
H 2.3904 -1.4958 1.6076
H 0.5317 1.6019 -0.0825
H 3.0914 1.0604 0.0305
C 0.3036 0.5330 -0.0624
H 1.2563 -1.3159 -0.6142
C -1.0082 0.2829 -0.7982
H -0.8939 0.5559 -1.8513
H -3.6224 0.9454 -2.2135
C 1.4700 -0.2435 -0.6621
H 1.5645 0.0078 -1.7224
H -3.6977 0.6756 1.8311
H -2.8294 -0.7413 1.2059
H 4.8852 -0.6627 -0.0351
H 3.6604 -1.9233 -0.5070
C -2.7575 0.3306 1.4017
H -4.7165 0.9695 -0.8336
H 3.6113 -0.2359 2.0937
SMILES: CP(C)CCCC1CC1

21
C6H13OP
H -2.0576 1.8019 -1.1990
C -0.2127 2.0118 -2.2052
H 0.5720 1.6245 0.3498
C -0.6228 -0.1485 0.0810
H 0.2751 -3.4889 1.5772
C -0.1990 -2.7792 0.9002
H -0.6525 2.4744 -3.1077
C 1.8353 -0.8942 1.2192
H -0.1175 -0.4882 -0.8270
H 2.1514 0.1285 1.4192
H -0.9934 1.6845 1.1419
H -1.1203 3.1973 -0.7417
O 0.8694 1.4793 -2.2636
H 2.0917 -1.1478 0.1891
H -1.2625 -3.0129 0.8618
P 0.0343 -1.0718 1.5359
H -1.6814 -0.4093 -0.0094
C -1.0410 2.1260 -0.9555
H 0.2282 -2.9010 -0.0967
H 2.3838 -1.5489 1.8962
C -0.4807 1.3627 0.2342
SMILES: CP(C)CCCC=O